Computed positions (Å) and forces (meV/Å, ±9), distorted molecules. Atoms in the order of the SMILES, hydrogens last

CP(C)CC(=O)Cl

Energy above the relaxed shape: 958 meV

atom x y z Fx Fy Fz
C1 1.058 -1.350 -0.182 1773 -1659 21
P2 -0.655 -1.030 0.115 -2068 -72 -2665
C3 -0.707 -0.167 1.642 2290 1566 1684
C4 -0.935 0.421 -1.111 -394 2017 2727
C5 0.129 1.485 -0.981 -755 3496 4730
O6 0.115 2.370 -0.039 645 -3904 -4625
Cl7 1.436 1.362 -2.188 -357 263 556
H8 1.332 -2.208 0.478 -102 613 -266
H9 1.705 -0.526 0.075 350 314 6
H10 1.322 -1.730 -1.205 -633 607 795
H11 -1.678 0.259 1.905 178 -242 -144
H12 0.108 0.648 1.709 -1371 -909 -147
H13 -0.381 -0.911 2.387 -457 213 15
H14 -0.890 0.212 -2.114 -467 -1445 -2302
H15 -1.925 0.930 -0.835 1368 -858 -385

ClCc1ccc(C2CCC2)cc1

Energy above the relaxed shape: 159 meV

atom x y z Fx Fy Fz
Cl1 0.778 0.463 -4.953 5 0 -6
C2 0.447 1.727 -3.714 -18 -3 13
C3 0.168 1.119 -2.380 4 -2 -15
C4 -1.134 0.798 -2.006 17 -7 18
C5 -1.387 0.215 -0.770 -23 -4 -5
C6 -0.352 -0.062 0.121 -9 -3 11
C7 -0.636 -0.688 1.451 -67 -45 -65
C8 -0.113 -0.025 2.750 -4 -19 8
C9 0.091 -1.439 3.334 -25 -74 24
C10 0.115 -1.972 1.885 -1104 -2074 -421
C11 0.952 0.264 -0.261 13 -1 -6
C12 1.209 0.845 -1.494 -26 -4 10
H13 1.327 2.362 -3.692 6 5 -3
H14 -0.402 2.293 -4.085 8 -2 4
H15 -1.951 1.001 -2.686 -7 3 -9
H16 -2.404 -0.029 -0.492 10 5 -2
H17 -1.711 -0.857 1.545 18 10 10
H18 -0.778 0.665 3.267 14 -26 -14
H19 0.842 0.467 2.571 10 13 -3
H20 0.966 -1.613 3.956 -9 -7 -12
H21 -0.798 -1.779 3.864 18 15 -7
H22 -0.404 -3.023 1.648 1179 2306 503
H23 1.129 -1.975 1.486 -33 -90 -33
H24 1.776 0.062 0.411 5 0 5
H25 2.226 1.085 -1.776 16 5 -6

c1csc(-n2ccnn2)c1

Energy above the relaxed shape: 1183 meV

atom x y z Fx Fy Fz
C1 1.087 2.363 -0.122 673 -447 1309
C2 0.206 2.622 -1.078 -1563 2936 -3553
S3 -0.821 1.266 -1.499 -23 1934 -616
C4 -0.081 0.401 -0.279 -714 -202 -599
N5 -0.571 -0.846 -0.059 1663 -3791 2390
C6 -0.054 -1.764 0.846 -1784 -1647 -17
C7 -0.896 -2.915 0.610 2828 2539 1328
N8 -1.739 -2.598 -0.390 -485 -4973 1315
N9 -1.495 -1.489 -0.799 -747 6409 -3008
C10 0.891 1.034 0.383 -843 2318 -2148
H11 1.813 3.085 0.252 -229 -352 -102
H12 0.104 3.622 -1.706 207 -2419 1503
H13 0.731 -1.581 1.613 -908 -22 -1022
H14 -0.770 -3.861 1.074 -399 -536 161
H15 1.467 0.604 1.061 2323 -1747 3058

C=C=CCC(F)(F)F

Energy above the relaxed shape: 647 meV

atom x y z Fx Fy Fz
C1 1.181 -0.649 2.451 100 331 35
C2 0.341 -0.439 1.465 1163 -525 2234
C3 -0.555 -0.287 0.573 -581 728 -3201
C4 -0.162 -0.325 -0.916 -1577 -1761 761
C5 -0.518 0.870 -1.679 2255 3398 2291
F6 -0.208 0.828 -2.890 924 -1713 -4904
F7 -1.734 1.302 -1.634 -2354 -24 1002
F8 0.273 1.950 -1.276 -358 -278 1178
H9 1.350 -1.655 2.838 -26 383 -72
H10 1.701 0.208 2.900 -104 -568 -229
H11 -1.568 0.023 0.752 -274 -188 425
H12 0.875 -0.540 -1.056 651 117 1
H13 -0.713 -1.127 -1.448 179 101 477